Isomers (calculated, gas phase, 298.15 K, ±1.1 kJ/mol)

C9H11N5O2S:

isomer: ΔH relative to the lowest isomer listed (kJ/mol)
Cc1nncnc1/C(=N\[C@@H]1CCSC1)[N+](=O)[O-]: 11
Cc1nncnc1/C(=N/[C@@H]1CCSC1)[N+](=O)[O-]: 0

C11H13NS2:

C=C[C@@H](S/C=C/SC)c1ccncc1: 1
C=C[C@@H](S/C=C\SC)c1ccncc1: 0